**Bond lengths and angles, calculated (gas phase, atoms numbered as in the SMILES, hydrogens last)**

O=S(=O)(N[C@@H]1C[C@@H]2CNN[C@@H]2N1)c1cccc(CO)c1

{"bond": "O1=S2", "length_angstrom": 1.428}
{"bond": "S2=O3", "length_angstrom": 1.427}
{"bond": "S2-N4", "length_angstrom": 1.620}
{"bond": "N4-C5", "length_angstrom": 1.474}
{"bond": "C5-C6", "length_angstrom": 1.532}
{"bond": "C6-C7", "length_angstrom": 1.538}
{"bond": "C7-C8", "length_angstrom": 1.527}
{"bond": "C8-N9", "length_angstrom": 1.467}
{"bond": "N9-N10", "length_angstrom": 1.469}
{"bond": "N10-C11", "length_angstrom": 1.481}
{"bond": "C11-N12", "length_angstrom": 1.454}
{"bond": "S2-C13", "length_angstrom": 1.769}
{"bond": "C13:C14", "length_angstrom": 1.385}
{"bond": "C14:C15", "length_angstrom": 1.395}
{"bond": "C15:C16", "length_angstrom": 1.387}
{"bond": "C16:C17", "length_angstrom": 1.399}
{"bond": "C17-C18", "length_angstrom": 1.511}
{"bond": "C18-O19", "length_angstrom": 1.412}
{"bond": "C17:C20", "length_angstrom": 1.386}
{"bond": "N12-C5", "length_angstrom": 1.442}
{"bond": "C20:C13", "length_angstrom": 1.395}
{"bond": "C11-C7", "length_angstrom": 1.549}

{"angle": "O1-S2-O3", "value_degrees": 121.8}
{"angle": "O1-S2-N4", "value_degrees": 107.9}
{"angle": "O1-S2-C13", "value_degrees": 107.1}
{"angle": "O3-S2-N4", "value_degrees": 106.2}
{"angle": "O3-S2-C13", "value_degrees": 107.0}
{"angle": "N4-S2-C13", "value_degrees": 105.9}
{"angle": "S2-N4-C5", "value_degrees": 121.1}
{"angle": "N4-C5-C6", "value_degrees": 115.0}
{"angle": "N4-C5-N12", "value_degrees": 111.4}
{"angle": "C6-C5-N12", "value_degrees": 100.8}
{"angle": "C5-C6-C7", "value_degrees": 105.3}
{"angle": "C6-C7-C8", "value_degrees": 114.8}
{"angle": "C6-C7-C11", "value_degrees": 104.6}
{"angle": "C8-C7-C11", "value_degrees": 103.5}

O=S(=O)(N[C@@H]1C[C@H]2CNN[C@@H]2N1)c1cccc(CO)c1

{"bond": "O1=S2", "length_angstrom": 1.426}
{"bond": "S2=O3", "length_angstrom": 1.425}
{"bond": "S2-N4", "length_angstrom": 1.637}
{"bond": "N4-C5", "length_angstrom": 1.454}
{"bond": "C5-C6", "length_angstrom": 1.576}
{"bond": "C6-C7", "length_angstrom": 1.513}
{"bond": "C7-C8", "length_angstrom": 1.511}
{"bond": "C8-N9", "length_angstrom": 1.492}
{"bond": "N9-N10", "length_angstrom": 1.487}
{"bond": "N10-C11", "length_angstrom": 1.455}
{"bond": "C11-N12", "length_angstrom": 1.453}
{"bond": "S2-C13", "length_angstrom": 1.764}
{"bond": "C13:C14", "length_angstrom": 1.391}
{"bond": "C14:C15", "length_angstrom": 1.391}
{"bond": "C15:C16", "length_angstrom": 1.391}
{"bond": "C16:C17", "length_angstrom": 1.395}
{"bond": "C17-C18", "length_angstrom": 1.504}
{"bond": "C18-O19", "length_angstrom": 1.415}
{"bond": "C17:C20", "length_angstrom": 1.391}
{"bond": "N12-C5", "length_angstrom": 1.496}
{"bond": "C20:C13", "length_angstrom": 1.391}
{"bond": "C11-C7", "length_angstrom": 1.510}

{"angle": "O1-S2-O3", "value_degrees": 122.4}
{"angle": "O1-S2-N4", "value_degrees": 107.6}
{"angle": "O1-S2-C13", "value_degrees": 106.9}
{"angle": "O3-S2-N4", "value_degrees": 104.5}
{"angle": "O3-S2-C13", "value_degrees": 108.0}
{"angle": "N4-S2-C13", "value_degrees": 106.5}
{"angle": "S2-N4-C5", "value_degrees": 127.3}
{"angle": "N4-C5-C6", "value_degrees": 115.1}
{"angle": "N4-C5-N12", "value_degrees": 113.5}
{"angle": "C6-C5-N12", "value_degrees": 108.1}
{"angle": "C5-C6-C7", "value_degrees": 101.5}
{"angle": "C6-C7-C8", "value_degrees": 131.5}
{"angle": "C6-C7-C11", "value_degrees": 100.6}
{"angle": "C8-C7-C11", "value_degrees": 99.0}

O=S(=O)(N[C@@H]1C[C@H]2CNN[C@H]2N1)c1cccc(CO)c1

{"bond": "O1=S2", "length_angstrom": 1.425}
{"bond": "S2=O3", "length_angstrom": 1.425}
{"bond": "S2-N4", "length_angstrom": 1.644}
{"bond": "N4-C5", "length_angstrom": 1.454}
{"bond": "C5-C6", "length_angstrom": 1.522}
{"bond": "C6-C7", "length_angstrom": 1.526}
{"bond": "C7-C8", "length_angstrom": 1.526}
{"bond": "C8-N9", "length_angstrom": 1.461}
{"bond": "N9-N10", "length_angstrom": 1.473}
{"bond": "N10-C11", "length_angstrom": 1.483}
{"bond": "C11-N12", "length_angstrom": 1.454}
{"bond": "S2-C13", "length_angstrom": 1.765}
{"bond": "C13:C14", "length_angstrom": 1.393}
{"bond": "C14:C15", "length_angstrom": 1.389}
{"bond": "C15:C16", "length_angstrom": 1.394}
{"bond": "C16:C17", "length_angstrom": 1.393}
{"bond": "C17-C18", "length_angstrom": 1.509}
{"bond": "C18-O19", "length_angstrom": 1.413}
{"bond": "C17:C20", "length_angstrom": 1.394}
{"bond": "N12-C5", "length_angstrom": 1.460}
{"bond": "C20:C13", "length_angstrom": 1.389}
{"bond": "C11-C7", "length_angstrom": 1.545}

{"angle": "O1-S2-O3", "value_degrees": 122.4}
{"angle": "O1-S2-N4", "value_degrees": 107.0}
{"angle": "O1-S2-C13", "value_degrees": 107.1}
{"angle": "O3-S2-N4", "value_degrees": 105.7}
{"angle": "O3-S2-C13", "value_degrees": 109.1}
{"angle": "N4-S2-C13", "value_degrees": 104.0}
{"angle": "S2-N4-C5", "value_degrees": 118.0}
{"angle": "N4-C5-C6", "value_degrees": 114.4}
{"angle": "N4-C5-N12", "value_degrees": 111.3}
{"angle": "C6-C5-N12", "value_degrees": 101.9}
{"angle": "C5-C6-C7", "value_degrees": 102.0}
{"angle": "C6-C7-C8", "value_degrees": 113.6}
{"angle": "C6-C7-C11", "value_degrees": 104.5}
{"angle": "C8-C7-C11", "value_degrees": 102.5}

CC(=O)OC[C@@H](C(=O)O)C(F)(F)F

{"bond": "C1-C2", "length_angstrom": 1.497}
{"bond": "C2=O3", "length_angstrom": 1.203}
{"bond": "C2-O4", "length_angstrom": 1.354}
{"bond": "O4-C5", "length_angstrom": 1.429}
{"bond": "C5-C6", "length_angstrom": 1.523}
{"bond": "C6-C7", "length_angstrom": 1.518}
{"bond": "C7=O8", "length_angstrom": 1.199}
{"bond": "C7-O9", "length_angstrom": 1.342}
{"bond": "C6-C10", "length_angstrom": 1.517}
{"bond": "C10-F11", "length_angstrom": 1.335}
{"bond": "C10-F12", "length_angstrom": 1.335}
{"bond": "C10-F13", "length_angstrom": 1.334}

{"angle": "C1-C2-O3", "value_degrees": 126.1}
{"angle": "C1-C2-O4", "value_degrees": 110.8}
{"angle": "O3-C2-O4", "value_degrees": 123.1}
{"angle": "C2-O4-C5", "value_degrees": 115.3}
{"angle": "O4-C5-C6", "value_degrees": 109.8}
{"angle": "C5-C6-C7", "value_degrees": 109.9}
{"angle": "C5-C6-C10", "value_degrees": 110.4}
{"angle": "C7-C6-C10", "value_degrees": 109.9}
{"angle": "C6-C7-O8", "value_degrees": 124.5}
{"angle": "C6-C7-O9", "value_degrees": 111.6}
{"angle": "O8-C7-O9", "value_degrees": 124.0}
{"angle": "C6-C10-F11", "value_degrees": 110.4}
{"angle": "C6-C10-F12", "value_degrees": 111.3}
{"angle": "C6-C10-F13", "value_degrees": 112.3}